**Computed reaction energies (isolated molecules, 298.15 K, ±0.8 kcal/mol)**

reaction,type,reaction enthalpy (kcal/mol),Gibbs energy of reaction (kcal/mol)
CCC1CC(N)CCC1NC(C)=O + ClCl (chlorine) → CCC1CC(N)CCC1(Cl)NC(C)=O + Cl (hydrogen chloride),chlorination of a saturated carbon,-29.5,-28.9
CCC1CC(OC(C)=O)CCC1C1CC1 + C (methane) → CC (ethane) + CCC1CC(OC=O)CCC1C1CC1,exchange of groups with methane,10.2,10.1
CCC1CCC(Br)C(Br)C1 + C (methane) → CC (ethane) + CC1CCC(Br)C(Br)C1,exchange of groups with methane,3.5,2.5
CCC1CCC(Br)CC1C=O + OO (hydrogen peroxide) → CCC1CCC(Br)CC1C(=O)O + O (water),oxidation of the C(=O)-H group with hydrogen peroxide,-89.1,-87.6
CCC1CCC(C#N)C(Br)C1 → CCC1CC=C(C#N)CC1 + Br (hydrogen bromide),loss of hydrogen bromide,13.8,2.6
CCC1CCC(C#N)C(C=O)C1 + C#N (hydrogen cyanide) → CCC1CCC(C#N)C(C(O)C#N)C1,addition of hydrogen cyanide to the carbonyl group,-12.1,-1.2
CCC1CCC(C(=O)O)CC1CO + CO (methanol) → CCC1CCC(C(=O)OC)CC1CO + O (water),esterification with methanol,-4.6,-2.8
CCC1CCC(C(=O)OC)CC1[N+](=O)[O-] + ClCl (chlorine) → CCC1(Cl)CCC(C(=O)OC)CC1[N+](=O)[O-] + Cl (hydrogen chloride),chlorination of a saturated carbon,-29.7,-28.2
CCC1CCC(C(N)=O)C(C(=O)O)C1 + O (water) → CCC1CCC(C(=O)O)C(C(=O)O)C1 + N (ammonia),hydrolysis of the C(=O)-N bond,1.5,1.4
CCC1CCC(C2CC2)C(CC)C1 + C (methane) → CC (ethane) + CCC1CC(C)CCC1C1CC1,exchange of groups with methane,2.1,1.3
CCC1CCC(C=O)C(N(C)C)C1 + NO (hydroxylamine) → CCC1CCC(C=NO)C(N(C)C)C1 + O (water),oxime formation,-12.7,-11.2